## Bonds broken and formed (calculated, isolated molecules, 298.15 K, bond dissociation enthalpies in kcal/mol, ±0.4 kcal/mol)

NC(=O)CC=S + Br -> S=CBr + CC(N)=O: ΔH 4.7 kcal/mol
  broken: C-C in NC(=O)CC=S 80.8, Br-H in Br 87.2
  formed: C-Br in S=CBr 64.8, C-H in CC(N)=O 98.5

NC(=S)CCO + OO -> NC(=S)CC(O)O + O: ΔH -73.4 kcal/mol
  broken: C-H in NC(=S)CCO 94.6, O-O in OO 50.1
  formed: C-O in NC(=S)CC(O)O 99.5, H-O in O 118.6

NCC(=S)Br + Cl -> NC(Cl)C(=S)Br + [H][H]: ΔH 13.2 kcal/mol
  broken: C-H in NCC(=S)Br 65.9, Cl-H in Cl 103.0
  formed: C-Cl in NC(Cl)C(=S)Br 51.6, H-H in [H][H] 104.1

O=C(O)C(=S)CCCl + N -> NC(=O)O + S=CCCCl: ΔH -5.0 kcal/mol
  broken: C-C in O=C(O)C(=S)CCCl 82.2, N-H in N 107.2
  formed: C-N in NC(=O)O 104.0, C-H in S=CCCCl 90.4

O=[N+]([O-])CC(=S)S + C -> CC(=S)S + C[N+](=O)[O-]: ΔH -2.1 kcal/mol
  broken: C-C in O=[N+]([O-])CC(=S)S 75.5, C-H in C 104.7
  formed: C-C in CC(=S)S 81.3, C-H in C[N+](=O)[O-] 101.0

OCC(=S)Cl + S -> OCC(=S)S + Cl: ΔH -5.2 kcal/mol
  broken: C-Cl in OCC(=S)Cl 80.7, S-H in S 90.9
  formed: C-S in OCC(=S)S 73.8, Cl-H in Cl 103.0